Computed tautomeric equilibria (isolated molecules, 298.15 K, ±1.5 kJ/mol)

| tautomer A | tautomer B | ΔH (A to B) (kJ/mol) | ΔG (A to B) (kJ/mol) |
| --- | --- | --- | --- |
| OC1=NC(Cc2ccccc2)C1 | O=C1CC(Cc2ccccc2)N1 | -65.2 | -66.6 |
| OC1=CC(Cc2ccccc2)N1 | O=C1CC(Cc2ccccc2)N1 | -131.9 | -133.0 |
| OC1=NC(Cl)C1 | O=C1CC(Cl)N1 | -66.4 | -67.9 |
| OC1=CC(Cl)N1 | O=C1CC(Cl)N1 | -132.3 | -133.3 |
| OC1=CC(F)N1 | O=C1CC(F)N1 | -137.5 | -138.5 |
| OC1=NC(F)C1 | O=C1CC(F)N1 | -70.3 | -71.6 |
| OC1=CC(O)N1 | O=C1CC(O)N1 | -130.6 | -130.9 |
| OC1=NC(O)C1 | O=C1CC(O)N1 | -67.9 | -68.0 |
| OC1=CC(OC(F)(F)F)N1 | O=C1CC(OC(F)(F)F)N1 | -134.4 | -134.9 |
| OC1=NC(OC(F)(F)F)C1 | O=C1CC(OC(F)(F)F)N1 | -70.0 | -70.8 |
| OC1=NC(Oc2ccccc2)C1 | O=C1CC(Oc2ccccc2)N1 | -64.4 | -65.3 |
| OC1=CC(Oc2ccccc2)N1 | O=C1CC(Oc2ccccc2)N1 | -134.9 | -135.8 |